# Calculated electron affinities of radicals (isolated molecules, 298.15 K, ±0.02 eV)

| radical | anion | electron affinity (eV) |
| --- | --- | --- |
| CC(C)(C)C1CCC[C]1C=O | CC(C)(C)C1CCC[C-]1C=O | 1.751 |
| COC[N]S(=O)(=O)CC#N | COC[N-]S(=O)(=O)CC#N | 3.870 |
| COCNS(=O)(=O)[CH]C#N | COCNS(=O)(=O)[CH-]C#N | 3.155 |
| COC(=O)[C]1CCC(C(C)C)CC1 | COC(=O)[C-]1CCC(C(C)C)CC1 | 1.471 |
| [NH]Nc1cncnc1F | [NH-]Nc1cncnc1F | 1.171 |
| N[N]c1cncnc1F | N[N-]c1cncnc1F | 1.769 |